Heats of reaction (computed, isolated molecules, 298.15 K, machine-learned potential, ±3 kJ/mol)

| reaction | heat of reaction (kJ/mol) |
| --- | --- |
| CCc1cccc(NCNC(C)=O)c1 + O[N+](=O)[O-] -> CCc1ccc([N+](=O)[O-])c(NCNC(C)=O)c1 + O | -138 |
| CCc1cccc(NCNC(C)=O)c1 + ClCl -> CCc1cccc(NCNC(=O)CCl)c1 + Cl | -113 |
| CCc1cccc(NCNC(C)=O)c1 + ClCl -> CCc1cccc(NC(Cl)NC(C)=O)c1 + Cl | -122 |
| CCc1cccc(NCNC(C)=O)c1 + ClCl -> CCc1cc(Cl)cc(NCNC(C)=O)c1 + Cl | -127 |
| Cc1nc(C(=O)O)co1 + C -> Cc1coc(C)n1 + O=CO | 29 |
| Cc1nc(C(=O)O)co1 + ClCl -> O=C(O)c1coc(CCl)n1 + Cl | -95 |
| Cc1nc(C(=O)O)co1 + CN -> CNC(=O)c1coc(C)n1 + O | -43 |
| Cc1nc(C(=O)O)co1 + O[N+](=O)[O-] -> Cc1nc(C(=O)O)c([N+](=O)[O-])o1 + O | -68 |
| N#CN1CCOC(S)C1 + ClCl -> N#CN1CCOC(S)C1Cl + Cl | -123 |
| N#CN1CCOC(S)C1 + ClCl -> N#CN1CCOC(S)(Cl)C1 + Cl | -118 |
| N#CN1CCOC(S)C1 + O -> NC(=O)N1CCOC(S)C1 | -127 |
| CS(=O)c1ccc(C#N)cc1 + O -> CS(=O)c1ccc(C(N)=O)cc1 | -77 |
| CS(=O)c1ccc(C#N)cc1 + O[N+](=O)[O-] -> CS(=O)c1ccc(C#N)cc1[N+](=O)[O-] + O | -109 |
| CS(=O)c1ccc(C#N)cc1 + C -> C#N + Cc1ccc(S(C)=O)cc1 | 32 |
| CS(=O)c1ccc(C#N)cc1 + ClCl -> CS(=O)c1ccc(C#N)cc1Cl + Cl | -117 |
| O=C(NCCl)OCCc1ccccc1 + C -> CCOC(=O)NCCl + Cc1ccccc1 | 11 |
| O=C(NCCl)OCCc1ccccc1 + O[N+](=O)[O-] -> O=C(NCCl)OCCc1cccc([N+](=O)[O-])c1 + O | -130 |
| O=C(NCCl)OCCc1ccccc1 + ClCl -> O=C(NC(Cl)Cl)OCCc1ccccc1 + Cl | -107 |
| O=C(NCCl)OCCc1ccccc1 + O -> O=C(O)NCCl + OCCc1ccccc1 | 15 |
| COC(=O)C(N)C(=O)NCCc1ccccc1 + ClCl -> COC(=O)C(N)C(=O)NC(Cl)Cc1ccccc1 + Cl | -117 |
| COC(=O)C(N)C(=O)NCCc1ccccc1 + O[N+](=O)[O-] -> COC(=O)C(N)C(=O)NCCc1ccc([N+](=O)[O-])cc1 + O | -127 |
| COC(=O)C(N)C(=O)NCCc1ccccc1 + O -> CO + NC(C(=O)O)C(=O)NCCc1ccccc1 | 9 |
| COC(=O)C(N)C(=O)NCCc1ccccc1 + ClCl -> COC(=O)C(N)C(=O)NCCc1ccc(Cl)cc1 + Cl | -115 |
| CC(=O)Nc1c[nH]c(C(C)(C)C)n1 + O -> CC(=O)O + CC(C)(C)c1nc(N)c[nH]1 | 25 |
| CC(=O)Nc1c[nH]c(C(C)(C)C)n1 + O[N+](=O)[O-] -> CC(=O)Nc1nc(C(C)(C)C)[nH]c1[N+](=O)[O-] + O | -121 |
| CC(=O)Nc1c[nH]c(C(C)(C)C)n1 + ClCl -> CC(C)(C)c1nc(NC(=O)CCl)c[nH]1 + Cl | -112 |
| CC(=O)Nc1c[nH]c(C(C)(C)C)n1 + ClCl -> CC(=O)Nc1c[nH]c(C(C)(C)CCl)n1 + Cl | -121 |
| CCc1ccccc1[N+](=O)[O-] + O[N+](=O)[O-] -> CCc1c([N+](=O)[O-])cccc1[N+](=O)[O-] + O | -101 |
| CCc1ccccc1[N+](=O)[O-] + ClCl -> CCc1c(Cl)cccc1[N+](=O)[O-] + Cl | -118 |
| CCc1ccccc1[N+](=O)[O-] + ClCl -> CC(Cl)c1ccccc1[N+](=O)[O-] + Cl | -121 |
| CCc1ccccc1[N+](=O)[O-] + C -> CC + Cc1ccccc1[N+](=O)[O-] | 10 |
| N#CCC(O)C[N+](=O)[O-] -> N#CCC(=O)C[N+](=O)[O-] + [H][H] | 96 |
| N#CCC(O)C[N+](=O)[O-] + O -> NC(=O)CC(O)C[N+](=O)[O-] | -87 |
| N#CCC(O)C[N+](=O)[O-] + ClCl -> N#CC(Cl)C(O)C[N+](=O)[O-] + Cl | -88 |
| N#CCC(O)C[N+](=O)[O-] + 3 [H][H] -> N#CCC(O)CN + 2 O | -445 |
| CCOc1ccsc1OCC + O[N+](=O)[O-] -> CCOc1scc([N+](=O)[O-])c1OCC + O | -113 |
| CCOc1ccsc1OCC + ClCl -> CCOc1cc(Cl)sc1OCC + Cl | -107 |
| CCOc1ccsc1OCC + O[N+](=O)[O-] -> CCOc1cc([N+](=O)[O-])sc1OCC + O | -120 |
| CCOc1ccsc1OCC + ClCl -> CCOc1sccc1OCCCl + Cl | -114 |
| O=COC(=O)C1CCS1 + OO -> O=COC(=O)C1CCS1=O + O | -226 |
| O=COC(=O)C1CCS1 + ClCl -> O=COC(=O)C1CC(Cl)S1 + Cl | -122 |
| O=COC(=O)C1CCS1 + OO -> O=C(O)OC(=O)C1CCS1 + O | -341 |
| O=COC(=O)C1CCS1 + O -> O=C(O)C1CCS1 + O=CO | -34 |